**Interaction energies (computed, isolated molecules, molecules kept rigid in the shapes that they have in contact, zero with the same shapes far apart, machine-learned potential, ±0.4 kJ/mol)**

**Br[C@@H]1C=COC1 and CC(C)=O, Br···C**

distance (Å),interaction energy (kJ/mol)
3.15,-14.7
3.35,-24.1
3.55,-26.4
3.75,-25.1
3.95,-22.5
4.25,-18.0
4.55,-14.1
5.05,-9.2
5.55,-6.1
6.55,-2.9
7.55,-1.6
9.55,-0.7

**CCS(=O)(=O)O and C#C, S···C**

distance (Å),interaction energy (kJ/mol)
3.30,-10.6
3.50,-24.8
3.70,-28.0
3.90,-26.4
4.10,-22.9
4.40,-17.3
4.70,-12.6
5.20,-7.5
5.70,-4.6
6.70,-1.9
7.70,-0.9
9.70,-0.3

**C=CN and CO, N···H**

distance (Å),interaction energy (kJ/mol)
1.62,-8.6
1.82,-22.1
2.02,-25.0
2.22,-23.4
2.42,-20.3
2.72,-15.4
3.02,-11.3
3.52,-6.9
4.02,-4.3
5.02,-2.0
6.02,-1.0
8.02,-0.4